Relaxed molecules: computed positions (Å); atoms in the order of the SMILES, hydrogens last

25
C6H14N2O2Si
C 0.439 2.610 0.178
Si 0.631 0.845 0.757
C 2.196 0.108 0.069
C 0.572 0.743 2.611
C -0.818 -0.141 0.040
C -1.062 -0.201 -1.450
C -0.322 -1.373 -2.085
N -0.842 -2.589 -1.791
O 0.652 -1.215 -2.795
N -1.540 -0.753 0.904
O -2.589 -1.507 0.301
H 1.251 3.224 0.571
H -0.502 3.042 0.522
H 0.470 2.685 -0.910
H 3.059 0.709 0.360
H 2.165 0.053 -1.020
H 2.348 -0.904 0.448
H 0.650 -0.292 2.946
H 1.396 1.308 3.050
H -0.363 1.146 2.998
H -2.131 -0.293 -1.642
H -0.683 0.699 -1.927
H -0.340 -3.401 -2.101
H -1.573 -2.671 -1.106
H -3.063 -1.830 1.071

Bonds of each atom but hydrogen, with their lengths:
C1: Si2 1.867, H12 1.091, H13 1.091, H14 1.091
Si2: C1 1.867, C3 1.862, C4 1.858, C5 1.894
C3: Si2 1.862, H15 1.091, H16 1.091, H17 1.091
C4: Si2 1.858, H18 1.091, H19 1.091, H20 1.089
C5: Si2 1.894, C6 1.511, N10 1.282
C6: C5 1.511, C7 1.525, H21 1.090, H22 1.087
C7: C6 1.525, N8 1.355, O9 1.216
N8: C7 1.355, H23 1.004, H24 1.005
O9: C7 1.216
N10: C5 1.282, O11 1.426
O11: N10 1.426, H25 0.960

Double bonds: C5=N10, C7=O9

SMILES: C[Si](C)(C)/C(CC(N)=O)=N/O

25
C8H14FNO
C 1.807 -1.275 3.079
C 0.691 -0.628 2.753
C -0.113 -0.924 1.522
C -1.493 -1.404 1.898
F -2.187 -1.789 0.766
O -0.302 0.245 0.735
C 0.834 0.659 0.078
C 0.842 1.176 -1.159
N -0.193 1.397 -2.057
C -1.396 0.592 -1.923
C 0.245 1.498 -3.437
H 2.353 -1.039 3.980
H 2.202 -2.060 2.448
H 0.312 0.170 3.383
H 0.385 -1.694 0.923
H -2.051 -0.599 2.379
H -1.424 -2.262 2.564
H 1.753 0.632 0.650
H 1.804 1.539 -1.496
H -1.809 0.689 -0.926
H -1.200 -0.472 -2.112
H -2.126 0.945 -2.649
H 1.112 2.152 -3.501
H 0.509 0.521 -3.865
H -0.554 1.930 -4.036

Bonds of each atom but hydrogen, with their lengths:
C1: C2 1.331, H12 1.080, H13 1.082
C2: C1 1.331, C3 1.500, H14 1.085
C3: C2 1.500, C4 1.509, O6 1.422, H15 1.095
C4: C3 1.509, F5 1.382, H16 1.091, H17 1.088
F5: C4 1.382
O6: C3 1.422, C7 1.376
C7: O6 1.376, C8 1.341, H18 1.083
C8: C7 1.341, N9 1.388, H19 1.082
N9: C8 1.388, C10 1.454, C11 1.451
C10: N9 1.454, H20 1.084, H21 1.098, H22 1.088
C11: N9 1.451, H23 1.088, H24 1.099, H25 1.088

Double bonds: C1=C2, C7=C8

SMILES: C=C[C@@H](CF)O/C=C\N(C)C

29
C13H12F3N
N -3.291 1.847 0.863
C -2.308 2.395 0.591
C -1.038 3.030 0.228
C -0.865 3.027 -1.298
C -0.449 1.590 -1.581
C 0.553 1.255 -0.457
C 0.592 -0.210 -0.110
C 1.739 -0.964 -0.339
C 1.779 -2.321 -0.036
C 0.658 -2.935 0.504
C 0.691 -4.384 0.882
F 1.665 -5.048 0.252
F -0.462 -5.000 0.594
F 0.896 -4.548 2.198
C -0.499 -2.196 0.742
C -0.530 -0.845 0.435
C 0.152 2.179 0.728
H -1.033 4.032 0.653
H -0.058 3.717 -1.553
H -1.764 3.337 -1.828
H -1.319 0.936 -1.507
H -0.016 1.451 -2.570
H 1.551 1.543 -0.792
H 2.614 -0.487 -0.761
H 2.674 -2.896 -0.221
H -1.372 -2.677 1.158
H -1.436 -0.282 0.622
H 0.978 2.841 0.983
H -0.103 1.614 1.621

Bonds of each atom but hydrogen, with their lengths:
N1: C2 1.158
C2: N1 1.158, C3 1.466
C3: C2 1.466, C4 1.536, C17 1.546, H18 1.088
C4: C3 1.536, C5 1.523, H19 1.092, H20 1.089
C5: C4 1.523, C6 1.543, H21 1.091, H22 1.089
C6: C5 1.543, C7 1.506, C17 1.555, H23 1.091
C7: C6 1.506, C8 1.392, C16 1.400
C8: C7 1.392, C9 1.391, H24 1.082
C9: C8 1.391, C10 1.388, H25 1.080
C10: C9 1.388, C11 1.498, C15 1.393
C11: C10 1.498, F12 1.337, F13 1.339, F14 1.342
F12: C11 1.337
F13: C11 1.339
F14: C11 1.342
C15: C10 1.393, C16 1.386, H26 1.080
C16: C7 1.400, C15 1.386, H27 1.083
C17: C3 1.546, C6 1.555, H28 1.089, H29 1.087

Triple bond: N1#C2
Aromatic bonds: C7:C8, C7:C16, C8:C9, C9:C10, C10:C15, C15:C16

SMILES: N#C[C@@H]1CC[C@H](c2ccc(C(F)(F)F)cc2)C1

18
C9H7NO
C 1.101 0.053 2.419
C 0.615 0.035 1.313
C 0.016 0.001 0.019
C 0.664 0.407 -1.098
C 2.013 0.915 -1.133
C 2.593 1.304 -2.278
C -1.385 -0.502 -0.123
O -1.942 -0.558 -1.191
C -2.066 -0.938 1.168
C -3.425 -1.416 0.948
N -4.505 -1.799 0.802
H 1.534 0.072 3.389
H 0.114 0.339 -2.029
H 2.553 0.977 -0.196
H 2.062 1.246 -3.219
H 3.604 1.683 -2.296
H -2.076 -0.099 1.865
H -1.469 -1.719 1.641

Bonds of each atom but hydrogen, with their lengths:
C1: C2 1.208, H12 1.062
C2: C1 1.208, C3 1.426
C3: C2 1.426, C4 1.354, C7 1.495
C4: C3 1.354, C5 1.442, H13 1.083
C5: C4 1.442, C6 1.341, H14 1.083
C6: C5 1.341, H15 1.082, H16 1.080
C7: C3 1.495, O8 1.206, C9 1.523
O8: C7 1.206
C9: C7 1.523, C10 1.457, H17 1.091, H18 1.091
C10: C9 1.457, N11 1.155
N11: C10 1.155

Double bonds: C3=C4, C5=C6, C7=O8
Triple bonds: C1#C2, C10#N11

SMILES: C#C/C(=C\C=C)C(=O)CC#N

22
C9H11NO
N -0.591 3.336 -0.687
C -0.038 1.984 -0.832
C 0.815 1.686 0.375
O 1.455 2.777 0.868
C 0.975 0.496 0.973
C 0.395 -0.780 0.543
C 0.285 -1.157 -0.801
C -0.282 -2.375 -1.160
C -0.735 -3.253 -0.183
C -0.602 -2.909 1.159
C -0.042 -1.690 1.514
H -0.869 3.708 -1.582
H -1.411 3.322 -0.096
H -0.792 1.206 -0.957
H 0.593 1.986 -1.723
H 1.007 3.537 0.461
H 1.571 0.487 1.877
H 0.676 -0.506 -1.570
H -0.356 -2.642 -2.205
H -1.172 -4.200 -0.462
H -0.939 -3.589 1.928
H 0.053 -1.426 2.560

Bonds of each atom but hydrogen, with their lengths:
N1: C2 1.468, H12 1.008, H13 1.011
C2: N1 1.468, C3 1.508, H14 1.091, H15 1.092
C3: C2 1.508, O4 1.358, C5 1.341
O4: C3 1.358, H16 0.972
C5: C3 1.341, C6 1.466, H17 1.083
C6: C5 1.466, C7 1.400, C11 1.401
C7: C6 1.400, C8 1.391, H18 1.081
C8: C7 1.391, C9 1.389, H19 1.081
C9: C8 1.389, C10 1.392, H20 1.080
C10: C9 1.392, C11 1.388, H21 1.080
C11: C6 1.401, C10 1.388, H22 1.083

Double bond: C3=C5
Aromatic bonds: C6:C7, C6:C11, C7:C8, C8:C9, C9:C10, C10:C11

SMILES: NC/C(O)=C\c1ccccc1

14
C5H6O2S
C 0.030 -3.676 -0.154
C -0.221 -2.502 -0.249
C -0.547 -1.103 -0.353
O 0.409 -0.261 -1.030
C 0.243 -0.098 0.361
S -0.619 1.396 0.904
C 0.546 2.516 0.122
O -1.876 1.471 0.128
H 0.256 -4.711 -0.075
H -1.574 -0.842 -0.575
H 1.078 -0.392 0.990
H 1.530 2.382 0.570
H 0.184 3.524 0.304
H 0.562 2.295 -0.943

Bonds of each atom but hydrogen, with their lengths:
C1: C2 1.204, H9 1.062
C2: C1 1.204, C3 1.440
C3: C2 1.440, O4 1.443, C5 1.464, H10 1.083
O4: C3 1.443, C5 1.410
C5: C3 1.464, O4 1.410, S6 1.808, H11 1.086
S6: C5 1.808, C7 1.795, O8 1.479
C7: S6 1.795, H12 1.089, H13 1.086, H14 1.088
O8: S6 1.479

Double bond: S6=O8
Triple bond: C1#C2

SMILES: C#C[C@@H]1O[C@H]1[S@@](C)=O

20
C7H8F2O3
C 0.624 -3.608 0.586
C -0.761 -3.052 0.779
O -1.709 -3.766 1.035
C -0.977 -1.586 0.654
C -0.013 -0.711 0.355
C -0.323 0.733 0.254
O -1.404 1.235 0.424
O 0.788 1.431 -0.059
C 0.610 2.844 -0.147
C -0.017 3.231 -1.464
F -0.116 4.584 -1.491
F 0.792 2.858 -2.485
H 1.315 -3.164 1.303
H 0.593 -4.683 0.726
H 0.992 -3.377 -0.414
H -1.990 -1.243 0.820
H 1.011 -1.005 0.176
H -0.017 3.202 0.666
H 1.604 3.278 -0.090
H -1.002 2.802 -1.629

Bonds of each atom but hydrogen, with their lengths:
C1: C2 1.505, H13 1.090, H14 1.085, H15 1.090
C2: C1 1.505, O3 1.214, C4 1.487
O3: C2 1.214
C4: C2 1.487, C5 1.336, H16 1.082
C5: C4 1.336, C6 1.480, H17 1.080
C6: C5 1.480, O7 1.204, O8 1.349
O7: C6 1.204
O8: C6 1.349, C9 1.427
C9: O8 1.427, C10 1.509, H18 1.087, H19 1.086
C10: C9 1.509, F11 1.357, F12 1.355, H20 1.087
F11: C10 1.357
F12: C10 1.355

Double bonds: C2=O3, C4=C5, C6=O7

SMILES: CC(=O)/C=C/C(=O)OCC(F)F

20
C4H9ClN2O3S
C 1.897 1.559 0.193
S 1.440 0.949 1.783
O 2.627 0.720 2.551
O 0.382 1.770 2.300
C 0.729 -0.664 1.443
N -0.511 -0.569 0.739
C -0.577 -0.766 -0.599
O 0.391 -1.020 -1.289
C -1.971 -0.667 -1.200
N -1.870 -0.277 -2.540
Cl -2.721 -2.338 -0.921
H 2.640 0.898 -0.240
H 2.312 2.548 0.371
H 1.014 1.624 -0.438
H 0.601 -1.110 2.429
H 1.442 -1.242 0.860
H -1.330 -0.280 1.243
H -2.626 -0.008 -0.638
H -2.741 -0.347 -3.041
H -1.131 -0.783 -3.009

Bonds of each atom but hydrogen, with their lengths:
C1: S2 1.763, H12 1.085, H13 1.087, H14 1.087
S2: C1 1.763, O3 1.432, O4 1.436, C5 1.795
O3: S2 1.432
O4: S2 1.436
C5: S2 1.795, N6 1.429, H15 1.090, H16 1.087
N6: C5 1.429, C7 1.354, H17 1.004
C7: N6 1.354, O8 1.216, C9 1.521
O8: C7 1.216
C9: C7 1.521, N10 1.399, Cl11 1.853, H18 1.086
N10: C9 1.399, H19 1.007, H20 1.011
Cl11: C9 1.853

Double bonds: S2=O3, S2=O4, C7=O8

SMILES: CS(=O)(=O)CNC(=O)[C@@H](N)Cl